Conformers, calculated (gas phase, atoms numbered as in the SMILES, hydrogens last, ±0.4 kJ/mol)

C=C[C@@H]1O[C@@H]2CC[C@@H](C(=O)OC)[C@@]2(OC2(N)CC2)C[C@H]1Cl

conformer: shape, ΔE (kJ/mol)
1: C1-C2-C3-O4 4°; C7-C8-C9-O10 31°; C8-C9-O11-C12 -175°; C8-C13-O14-C15 45°; C13-O14-C15-N16 53°; C2 on C3 equatorial; C6 on C5 equatorial; C8 on C13 equatorial; O14 on C13 axial; Cl21 on C20 equatorial, 0.00
2: C1-C2-C3-O4 -3°; C7-C8-C9-O10 32°; C8-C9-O11-C12 -176°; C8-C13-O14-C15 178°; C13-O14-C15-N16 75°; C2 on C3 equatorial; C6 on C5 equatorial; C8 on C13 equatorial; O14 on C13 axial; Cl21 on C20 equatorial; hydrogen bond N16-H···O4 2.05 Å, 0.26
3: C1-C2-C3-O4 -125°; C7-C8-C9-O10 28°; C8-C9-O11-C12 -176°; C8-C13-O14-C15 35°; C13-O14-C15-N16 -97°; C2 on C3 equatorial; C6 on C5 equatorial; C8 on C13 equatorial; O14 on C13 axial; Cl21 on C20 equatorial, 0.36
4: C1-C2-C3-O4 3°; C7-C8-C9-O10 -138°; C8-C9-O11-C12 177°; C8-C13-O14-C15 47°; C13-O14-C15-N16 52°; C2 on C3 equatorial; C6 on C5 equatorial; C8 on C13 equatorial; O14 on C13 axial; Cl21 on C20 equatorial, 6.30

C=C[C@@H]1O[C@@H]2CC[C@@H](C(=O)OC)[C@]2(OC2(N)CC2)C[C@H]1Cl

1: C1-C2-C3-O4 0°; C7-C8-C9-O10 -177°; C8-C9-O11-C12 178°; C8-C13-O14-C15 -155°; C13-O14-C15-N16 -63°; C2 on C3 equatorial; C6 on C5 equatorial; C8 on C13 axial; O14 on C13 equatorial; Cl21 on C20 equatorial, 0.00
2: C1-C2-C3-O4 146°; C7-C8-C9-O10 -168°; C8-C9-O11-C12 176°; C8-C13-O14-C15 -163°; C13-O14-C15-N16 -62°, 19.23
3: C1-C2-C3-O4 -125°; C7-C8-C9-O10 167°; C8-C9-O11-C12 -177°; C8-C13-O14-C15 -60°; C13-O14-C15-N16 -60°; hydrogen bond N16-H···O10 2.18 Å, 19.46
4: C1-C2-C3-O4 -135°; C7-C8-C9-O10 66°; C8-C9-O11-C12 176°; C8-C13-O14-C15 -45°; C13-O14-C15-N16 -39°, 22.83
5: C1-C2-C3-O4 -5°; C7-C8-C9-O10 -129°; C8-C9-O11-C12 179°; C8-C13-O14-C15 -53°; C13-O14-C15-N16 -11°, 23.25

C=C[C@@H]1O[C@H]2CC[C@@H](C(=O)OC)[C@@]2(OC2(N)CC2)C[C@@H]1Cl

1: C1-C2-C3-O4 -5°; C7-C8-C9-O10 39°; C8-C9-O11-C12 -177°; C8-C13-O14-C15 -94°; C13-O14-C15-N16 -80°; C2 on C3 equatorial; C6 on C5 axial; C8 on C13 equatorial; O14 on C13 axial; Cl21 on C20 axial; hydrogen bond N16-H···O4 2.18 Å, 0.00
2: C1-C2-C3-O4 -4°; C7-C8-C9-O10 35°; C8-C9-O11-C12 -177°; C8-C13-O14-C15 -83°; C13-O14-C15-N16 70°; C2 on C3 equatorial; C6 on C5 axial; C8 on C13 equatorial; O14 on C13 axial; Cl21 on C20 axial, 2.60
3: C1-C2-C3-O4 -129°; C7-C8-C9-O10 -123°; C8-C9-O11-C12 178°; C8-C13-O14-C15 44°; C13-O14-C15-N16 52°; C2 on C3 equatorial; C6 on C5 axial; C8 on C13 equatorial; O14 on C13 axial; Cl21 on C20 axial, 13.50
4: C1-C2-C3-O4 -3°; C7-C8-C9-O10 -123°; C8-C9-O11-C12 178°; C8-C13-O14-C15 44°; C13-O14-C15-N16 51°; C2 on C3 equatorial; C6 on C5 axial; C8 on C13 equatorial; O14 on C13 axial; Cl21 on C20 axial, 14.37
5: C1-C2-C3-O4 -1°; C7-C8-C9-O10 21°; C8-C9-O11-C12 -177°; C8-C13-O14-C15 157°; C13-O14-C15-N16 -91°, 16.64